# Calculated vibrations (isolated molecules, harmonic)

## O[C@H]1CCCC[C@H]1Cc1ccccc1, C13H18O

Frequencies (harmonic, cm-1): 33, 50, 65, 129, 180, 202, 251, 254, 284, 310, 358, 391, 412, 422, 474, 518, 569, 593, 629, 658, 712, 755, 790, 816, 828, 860, 865, 891, 912, 934, 960, 975, 987, 1003, 1005, 1019, 1049, 1050, 1078, 1095, 1101, 1109, 1132, 1152, 1172, 1195, 1198, 1218, 1235, 1258, 1275, 1295, 1310, 1332, 1352, 1358, 1368, 1378, 1382, 1389, 1396, 1411, 1444, 1484, 1486, 1488, 1493, 1497, 1506, 1532, 1632, 1654, 3005, 3010, 3015, 3025, 3032, 3039, 3039, 3060, 3073, 3080, 3089, 3101, 3163, 3174, 3184, 3193, 3205, 3843
Zero-point energy: 747 kJ/mol
Entropy at 298.15 K (vibrations below 60 cm^-1 counted as 60): 463.8 J/(mol K)
Rotational constants (GHz): 1.564, 0.379, 0.356

## O[C@H]1CCCC[C@@H]1F, C6H11FO

Frequencies (harmonic, cm-1): 132, 186, 252, 328, 354, 370, 383, 442, 464, 533, 569, 802, 859, 870, 909, 944, 969, 1056, 1065, 1080, 1111, 1127, 1144, 1173, 1239, 1260, 1276, 1299, 1333, 1345, 1360, 1377, 1386, 1397, 1427, 1437, 1496, 1496, 1503, 1513, 2990, 3026, 3032, 3040, 3042, 3057, 3089, 3091, 3102, 3103, 3827
Zero-point energy: 441 kJ/mol
Entropy at 298.15 K (vibrations below 60 cm^-1 counted as 60): 352.4 J/(mol K)
Rotational constants (GHz): 2.786, 1.956, 1.240